**Geometry, calculated (isolated molecules, Å, at the energy minimum)**

**CSCOC(=O)[C@@H](N)C(C)C, C7H15NO2S**

Rotational constants (GHz): 1.937, 0.443, 0.426

26
CSCOC(=O)[C@@H](N)C(C)C
O -0.806 -0.932 -0.298
H 1.357 -0.191 0.419
H 1.385 1.915 -1.592
H 1.741 2.854 2.517
H -2.455 -2.080 -0.177
H -0.636 2.060 2.744
C 1.904 2.031 1.822
H -0.253 0.365 2.446
H -1.622 -4.275 -1.166
H -0.033 -3.475 -1.298
H 2.190 1.153 2.405
C 0.636 1.743 1.031
C 0.919 0.691 -0.052
H 2.728 2.287 1.161
N 1.863 1.224 -1.025
H 2.163 0.494 -1.659
H 0.328 2.651 0.504
C -0.492 1.314 1.963
O -0.982 0.963 -1.505
C -0.951 -3.726 -1.824
C -0.384 0.282 -0.713
H -2.684 -0.562 -1.100
C -2.020 -1.398 -0.902
S -1.747 -2.238 -2.456
H -0.709 -4.346 -2.683
H -1.439 1.197 1.438

**CC(O)(O)C1CC1, C5H10O2**

Rotational constants (GHz): 4.185, 2.136, 1.996

17
CC(O)(O)C1CC1
H -0.319 2.090 -0.881
C 0.708 -1.803 0.314
C -1.729 0.482 -0.327
H 1.848 1.146 0.587
H 1.638 -0.473 -1.672
O 1.887 0.188 0.661
H 1.630 -2.264 -0.037
C -0.903 1.711 -0.057
H -1.299 2.453 0.619
H -2.685 0.393 0.164
O 0.816 -0.078 -1.371
H -0.139 -2.259 -0.192
H -0.645 0.253 1.585
H 0.625 -1.972 1.386
C -0.499 0.384 0.522
C 0.736 -0.318 0.019
H -1.669 0.068 -1.321

**O=[N+]([O-])c1ccc(/C(CCCl)=N/O)cc1, C9H9ClN2O3**

Rotational constants (GHz): 1.066, 0.224, 0.187

24
O=[N+]([O-])c1ccc(/C(CCCl)=N/O)cc1
H -2.873 0.465 0.254
N -0.768 -2.240 -0.775
O 4.294 2.341 -1.333
H -0.700 1.260 1.037
C 0.302 -0.262 -0.116
H -1.351 -0.550 1.997
H -1.682 -3.796 -1.206
C -0.755 -1.278 0.076
C 1.153 1.974 0.266
N 3.314 2.659 -0.676
H 1.547 -1.540 -1.306
C -3.045 -0.522 0.674
H 3.320 0.181 -1.632
Cl -4.211 -0.318 2.008
H 1.063 2.960 0.692
C 2.268 1.647 -0.485
C 0.173 1.008 0.451
H -3.515 -1.154 -0.072
C -1.759 -1.151 1.188
C 2.432 0.394 -1.060
H -1.982 -2.141 1.580
C 1.443 -0.557 -0.873
O 3.140 3.756 -0.167
O -1.808 -3.136 -0.520

**O=[N+]([O-])c1ccc(/C(CCCl)=N\O)cc1, C9H9ClN2O3**

Rotational constants (GHz): 0.936, 0.275, 0.257

24
O=[N+]([O-])c1ccc(/C(CCCl)=N\O)cc1
N -0.009 0.844 3.892
H 2.952 1.148 -2.504
O 2.314 0.974 -1.807
C -0.875 1.271 1.633
H -1.495 -1.796 -0.758
H -2.125 -2.325 -2.328
C 1.170 -0.292 0.545
C -0.794 1.083 0.260
Cl 0.075 -3.044 -1.963
C 1.096 -0.122 1.919
C 0.274 0.090 -1.758
H 1.809 -0.578 2.587
H -1.649 1.872 2.082
C -0.910 -0.543 -2.429
N 1.263 0.382 -2.516
C 0.229 0.310 -0.292
C 0.074 0.659 2.436
C -1.274 -1.885 -1.819
H -0.692 -0.650 -3.489
H -1.783 0.110 -2.324
H 1.956 -0.894 0.114
O -0.928 1.524 4.324
H -1.522 1.554 -0.385
O 0.846 0.307 4.580

**Nc1cc(OC(F)(F)F)c(C(=O)O)c2nc(C=O)ccc12, C12H7F3N2O4**

Rotational constants (GHz): 0.578, 0.203, 0.156

28
Nc1cc(OC(F)(F)F)c(C(=O)O)c2nc(C=O)ccc12
F -1.853 3.090 2.756
H 1.093 -1.478 -4.156
C 2.138 -2.179 -0.928
C 0.376 -0.447 1.863
N 0.443 -0.739 -1.828
C -1.342 0.921 0.853
H 2.303 -2.251 1.185
C -1.699 1.249 -1.615
H 0.802 -0.484 3.837
C -0.691 0.411 1.985
H 2.914 -2.898 -1.139
C 1.725 -1.975 -3.403
H -0.743 0.065 -2.742
O -2.443 2.182 -1.479
C 0.766 -0.861 0.555
N 1.006 -0.966 2.978
C -2.204 3.004 1.461
C 1.419 -1.607 -1.990
F -1.225 3.564 0.766
O 2.596 -2.756 -3.700
C -0.987 0.605 -0.445
C 1.796 -1.803 0.343
H -1.044 0.718 2.958
F -3.313 3.686 1.298
H 1.986 -1.169 2.884
C 0.085 -0.337 -0.578
O -2.441 1.723 1.101
O -1.462 0.730 -2.820

**OC[C@@H]1CS[C@@H](F)C1, C5H9FOS**

Rotational constants (GHz): 2.994, 1.173, 0.978

17
OC[C@@H]1CS[C@@H](F)C1
C 0.722 1.296 0.894
F 0.303 -2.873 -0.382
H 1.040 0.683 -2.004
C -0.716 -1.932 -0.535
H -0.392 2.785 1.484
H -0.323 -1.327 1.485
H -1.497 -0.313 0.622
C -0.563 -0.866 0.526
O -0.512 1.999 0.950
H 1.036 0.990 1.896
H -0.557 1.216 -1.440
C 0.170 0.408 -1.413
H 1.507 1.930 0.470
H 1.481 -0.485 0.030
S -0.585 -1.094 -2.122
H -1.652 -2.481 -0.489
C 0.538 0.065 0.029